Calculated bond strengths of C=CCOCC=Cc1ccncc1 (gas phase, 298.15 K, from a machine-learned potential, ±0.6 kcal/mol)

bond: radicals formed; bond dissociation enthalpy (kcal/mol)
C-C: vinyl radical ([CH]=C) + [CH2]OCC=Cc1ccncc1; 97.2
C-O: allyl radical ([CH2]C=C) + [O]CC=Cc1ccncc1; 71.2
C-O: C=CC[O] + [CH2]C=Cc1ccncc1; 66.7
C-C: [CH2]OCC=C + [CH]=Cc1ccncc1; 97.9
C-C: [CH]=CCOCC=C + [c]1ccncc1; 116.6
C-H: [CH]=CCOCC=Cc1ccncc1 + hydrogen atom ([H]); 111.5
C-H: C=[C]COCC=Cc1ccncc1 + hydrogen atom ([H]); 109.1
C-H: C=C[CH]OCC=Cc1ccncc1 + hydrogen atom ([H]); 81.0
C-H: C=CCO[CH]C=Cc1ccncc1 + hydrogen atom ([H]); 75.8
C-H: C=CCOC[C]=Cc1ccncc1 + hydrogen atom ([H]); 109.4
C-H: C=CCOCC=[C]c1ccncc1 + hydrogen atom ([H]); 104.0
C-H: C=CCOCC=Cc1[c]cncc1 + hydrogen atom ([H]); 112.8
C-H: C=CCOCC=Cc1c[c]ncc1 + hydrogen atom ([H]); 107.3